**Computed electron affinities of radicals (isolated molecules, 298.15 K, ±0.6 kcal/mol)**

radical: anion | electron affinity (kcal/mol)
[CH2]C(=O)C=NOC(=O)CB(O)O: [CH2-]C(=O)C=NOC(=O)CB(O)O | 69.2
CC(=O)C=NOC(=O)[CH]B(O)O: CC(=O)C=NOC(=O)[CH-]B(O)O | 70.1
CC(=O)C=NOC(=O)CB([O])O: CC(=O)C=NOC(=O)CB([O-])O | 80.4
[CH2]C(=O)C=NOC(=O)Cc1ccco1: [CH2-]C(=O)C=NOC(=O)Cc1ccco1 | 59.3
CC(=O)C=NOC(=O)[CH]c1ccco1: CC(=O)C=NOC(=O)[CH-]c1ccco1 | 53.3
[CH2]C(=O)C=NOC(=O)Cc1cccs1: [CH2-]C(=O)C=NOC(=O)Cc1cccs1 | 59.5
CC(=O)C=NOC(=O)[CH]c1cccs1: CC(=O)C=NOC(=O)[CH-]c1cccs1 | 55.3